Computed conformers of C#CC/C=C/O[C@H](C=C)OC(F)(F)F (gas phase, atoms numbered as in the SMILES, hydrogens last, ±0.1 kcal/mol)

conformer	shape	relative energy (kcal/mol)
1	C2-C3-C4-C5 0°; C4-C5-O6-C7 -177°; C5-O6-C7-C8 57°; O6-C7-C8-C9 -133°; O6-C7-O10-C11 -84°	0.00
2	C2-C3-C4-C5 -1°; C4-C5-O6-C7 -176°; C5-O6-C7-C8 -170°; O6-C7-C8-C9 127°; O6-C7-O10-C11 -136°	0.14
3	C2-C3-C4-C5 -122°; C4-C5-O6-C7 -165°; C5-O6-C7-C8 57°; O6-C7-C8-C9 -134°; O6-C7-O10-C11 -85°	0.61
4	C2-C3-C4-C5 -122°; C4-C5-O6-C7 -168°; C5-O6-C7-C8 -172°; O6-C7-C8-C9 128°; O6-C7-O10-C11 -135°	1.03
5	C2-C3-C4-C5 -122°; C4-C5-O6-C7 -162°; C5-O6-C7-C8 -169°; O6-C7-C8-C9 8°; O6-C7-O10-C11 -132°	1.22